Vibrations, calculated (gas phase, harmonic)

C=CCCC(=O)OC(=O)Cc1ccco1, C11H12O4

Harmonic vibrations (cm^-1): 26, 32, 59, 64, 71, 85, 95, 119, 158, 248, 274, 307, 339, 359, 418, 457, 510, 549, 611, 625, 649, 666, 680, 752, 794, 804, 837, 853, 883, 896, 901, 929, 940, 957, 972, 992, 1019, 1033, 1071, 1103, 1122, 1138, 1173, 1184, 1221, 1246, 1246, 1266, 1296, 1326, 1337, 1364, 1406, 1426, 1451, 1457, 1463, 1484, 1548, 1648, 1698, 1815, 1855, 3042, 3054, 3087, 3094, 3104, 3135, 3144, 3147, 3235, 3260, 3272, 3293
Zero-point energy: 557.3 kJ/mol
Entropy at 298.15 K (vibrations below 60 cm^-1 counted as 60): 516.3 J/(mol K)
Rotational constants (GHz): 0.756, 0.544, 0.376

CC#CCC(=O)OC(=O)CC(C)(C)C, C11H16O3

Harmonic vibrations (cm^-1): 12, 28, 49, 61, 68, 89, 124, 144, 195, 225, 241, 254, 263, 274, 282, 320, 333, 364, 391, 397, 401, 449, 488, 518, 560, 654, 743, 763, 806, 828, 908, 914, 952, 956, 965, 966, 999, 1056, 1057, 1059, 1070, 1119, 1163, 1182, 1202, 1253, 1263, 1298, 1323, 1336, 1392, 1402, 1404, 1420, 1431, 1449, 1455, 1485, 1491, 1492, 1494, 1498, 1511, 1517, 1530, 1821, 1849, 2325, 3024, 3028, 3031, 3035, 3049, 3073, 3075, 3096, 3099, 3100, 3108, 3123, 3126, 3127, 3133, 3138
Zero-point energy: 656.1 kJ/mol
Entropy at 298.15 K (vibrations below 60 cm^-1 counted as 60): 542.5 J/(mol K)
Rotational constants (GHz): 0.890, 0.483, 0.363